**Conformers (computed, gas phase, atoms numbered as in the SMILES, hydrogens last, ±0.1 kcal/mol)**

**CC(=O)NCCc1cccc(O)c1**

conformer	shape	energy above the lowest (kcal/mol)
1	C1-C2-N4-C5 -176°; C2-N4-C5-C6 75°; N4-C5-C6-C7 56°; C5-C6-C7-C8 78°; C10-C11-O12-H25 178°	0.00
2	C1-C2-N4-C5 -174°; C2-N4-C5-C6 69°; N4-C5-C6-C7 52°; C5-C6-C7-C8 77°; C10-C11-O12-H25 178°	0.01
3	C1-C2-N4-C5 -170°; C2-N4-C5-C6 75°; N4-C5-C6-C7 59°; C5-C6-C7-C8 83°; C10-C11-O12-H25 1°	0.06
4	C1-C2-N4-C5 172°; C2-N4-C5-C6 -76°; N4-C5-C6-C7 -59°; C5-C6-C7-C8 98°; C10-C11-O12-H25 179°	0.20
5	C1-C2-N4-C5 178°; C2-N4-C5-C6 -79°; N4-C5-C6-C7 173°; C5-C6-C7-C8 98°; C10-C11-O12-H25 180°	0.53

**C/C(=C/S)CO**

conformer	shape	energy above the lowest (kcal/mol)
1	C2-C3-S4-H11 158°; C1-C2-C5-O6 62°; C2-C5-O6-H14 64°	0.00
2	C2-C3-S4-H11 -153°; C1-C2-C5-O6 -42°; C2-C5-O6-H14 179°	0.79
3	C2-C3-S4-H11 -2°; C1-C2-C5-O6 -74°; C2-C5-O6-H14 -54°	1.21
4	C2-C3-S4-H11 29°; C1-C2-C5-O6 105°; C2-C5-O6-H14 -176°	1.43
5	C2-C3-S4-H11 1°; C1-C2-C5-O6 180°; C2-C5-O6-H14 -179°	3.01

**O=C(CC(F)F)NCOc1ccccc1**

conformer	shape	energy above the lowest (kcal/mol)
1	O1-C2-C3-C4 -60°; C2-C3-C4-F5 176°; O1-C2-N7-C8 -1°; C2-N7-C8-O9 -123°; N7-C8-O9-C10 73°	0.00
2	O1-C2-C3-C4 -48°; C2-C3-C4-F5 174°; O1-C2-N7-C8 2°; C2-N7-C8-O9 122°; N7-C8-O9-C10 -73°	0.25
3	O1-C2-C3-C4 111°; C2-C3-C4-F5 70°; O1-C2-N7-C8 2°; C2-N7-C8-O9 122°; N7-C8-O9-C10 -71°	0.62
4	O1-C2-C3-C4 -52°; C2-C3-C4-F5 173°; O1-C2-N7-C8 9°; C2-N7-C8-O9 92°; N7-C8-O9-C10 -179°	2.01
5	O1-C2-C3-C4 -60°; C2-C3-C4-F5 175°; O1-C2-N7-C8 9°; C2-N7-C8-O9 83°; N7-C8-O9-C10 66°	2.06

**CS(=O)(=O)OC/C=C/CO**

conformer	shape	energy above the lowest (kcal/mol)
1	C1-S2-O5-C6 -155°; S2-O5-C6-C7 -66°; O5-C6-C7-C8 119°; C7-C8-C9-O10 7°; C8-C9-O10-H20 63°	0.00
2	C1-S2-O5-C6 93°; S2-O5-C6-C7 -84°; O5-C6-C7-C8 111°; C7-C8-C9-O10 114°; C8-C9-O10-H20 167°	0.55
3	C1-S2-O5-C6 178°; S2-O5-C6-C7 177°; O5-C6-C7-C8 120°; C7-C8-C9-O10 122°; C8-C9-O10-H20 -57°	0.75
4	C1-S2-O5-C6 179°; S2-O5-C6-C7 176°; O5-C6-C7-C8 120°; C7-C8-C9-O10 -121°; C8-C9-O10-H20 59°	0.88
5	C1-S2-O5-C6 179°; S2-O5-C6-C7 179°; O5-C6-C7-C8 1°; C7-C8-C9-O10 121°; C8-C9-O10-H20 -56°	1.08

**CS(=O)(=O)OC/C=C\CO**

conformer	shape	energy above the lowest (kcal/mol)
1	C1-S2-O5-C6 -95°; S2-O5-C6-C7 76°; O5-C6-C7-C8 -115°; C7-C8-C9-O10 105°; C8-C9-O10-H20 -78°; hydrogen bond O10-H···O4 2.01 Å	0.00
2	C1-S2-O5-C6 -168°; S2-O5-C6-C7 -90°; O5-C6-C7-C8 103°; C7-C8-C9-O10 -115°; C8-C9-O10-H20 67°; hydrogen bond O10-H···O4 2.05 Å	1.00
3	C1-S2-O5-C6 -169°; S2-O5-C6-C7 107°; O5-C6-C7-C8 -114°; C7-C8-C9-O10 5°; C8-C9-O10-H20 68°; hydrogen bond O10-H···O4 1.95 Å	1.70
4	C1-S2-O5-C6 177°; S2-O5-C6-C7 -90°; O5-C6-C7-C8 -25°; C7-C8-C9-O10 98°; C8-C9-O10-H20 -42°; hydrogen bond O10-H···O4 2.02 Å	3.08

**N[C@@H](C=O)Cc1cccs1**

conformer	shape	energy above the lowest (kcal/mol)
1	H11-N1-C2-C3 -64°; N1-C2-C3-O4 -6°; N1-C2-C5-C6 -62°; C2-C5-C6-C7 86°	0.00
2	H11-N1-C2-C3 35°; N1-C2-C3-O4 -13°; N1-C2-C5-C6 64°; C2-C5-C6-C7 -93°	0.09
3	H11-N1-C2-C3 -164°; N1-C2-C3-O4 -147°; N1-C2-C5-C6 60°; C2-C5-C6-C7 -107°	0.32
4	H11-N1-C2-C3 -82°; N1-C2-C3-O4 151°; N1-C2-C5-C6 -49°; C2-C5-C6-C7 101°	0.52
5	H11-N1-C2-C3 -53°; N1-C2-C3-O4 7°; N1-C2-C5-C6 176°; C2-C5-C6-C7 111°	0.65